## Computed reaction thermochemistry (gas phase, 298.15 K, ±3 kJ/mol)

{"reaction": "COC(=O)C1CCCC(S(C)(=O)=O)C1 + ClCl ⇌ COC(=O)C1CCCC(S(=O)(=O)CCl)C1 + Cl", "delta_h_kj_per_mol": -95}
{"reaction": "COC(=O)C1CCCC(S(C)(=O)=O)C1 + ClCl ⇌ COC(=O)C1CCC(Cl)C(S(C)(=O)=O)C1 + Cl", "delta_h_kj_per_mol": -120}
{"reaction": "COC(=O)C1CCCC(S(C)(=O)=O)C1 + C ⇌ CC1CCCC(S(C)(=O)=O)C1 + COC=O", "delta_h_kj_per_mol": 38}
{"reaction": "COC(=O)C1CCCC(S(C)(=O)=O)C1 + O ⇌ CO + CS(=O)(=O)C1CCCC(C(=O)O)C1", "delta_h_kj_per_mol": 22}